# Geometry, calculated (isolated molecules, Å, at the energy minimum)

37
C11H20F3NO2
H 0.88 -3.04 1.14
C 2.15 -0.23 2.76
C -1.32 -0.04 -0.24
C 1.94 0.89 1.74
H -1.58 -0.90 0.39
H 1.39 -0.14 3.53
H -0.16 0.63 2.02
H -0.03 -1.75 1.88
F -3.52 0.01 -3.72
C -2.26 0.47 -3.72
C 0.88 -1.97 1.33
C 0.22 0.14 -0.05
C -2.20 1.13 0.21
H -0.25 2.09 -2.09
H 1.79 0.85 -1.12
H -2.13 1.28 1.29
C 0.88 -1.24 -0.02
O -1.79 0.70 -2.49
H -1.93 2.05 -0.29
F -1.53 -0.42 -4.40
N 0.78 0.77 -1.26
H 3.00 -1.82 1.57
C -1.70 -0.47 -1.65
H 2.16 -2.36 3.01
C 2.11 -1.65 2.18
H -2.68 -0.94 -1.63
H -0.97 -1.15 -2.08
H -3.24 0.90 -0.02
H 0.24 1.99 1.00
C 0.50 0.96 1.22
H 1.92 -1.14 -0.35
H 3.12 -0.10 3.25
H 2.18 1.83 2.23
H 0.40 -1.87 -0.78
H 2.66 0.79 0.92
O 0.37 2.14 -1.36
F -2.24 1.61 -4.40

Structure: C[C@@H](COC(F)(F)F)C1(NO)CCCCCC1

21
C8H8N4S
H -1.70 -0.06 1.93
C 0.25 1.39 -0.42
C -1.42 0.56 1.09
N 2.34 -2.66 -0.92
H -0.44 2.75 -1.93
C -2.04 2.11 -0.65
N 0.44 -3.44 -1.81
H 0.45 -0.93 2.06
C -2.39 1.32 0.44
H 1.55 0.45 2.03
H 1.28 1.41 -0.77
H -3.42 1.28 0.77
C -0.10 0.60 0.67
N 1.71 -3.53 -1.74
N 1.88 -0.87 0.50
H 2.84 -0.94 0.78
S -0.13 -2.18 -0.83
C 0.95 -0.21 1.40
H -2.79 2.68 -1.17
C -0.72 2.14 -1.08
C 1.48 -1.85 -0.34

Structure: c1ccc(CNc2nnns2)cc1

24
C8H14ClN
C 1.03 -2.09 1.22
Cl -2.47 -1.08 -0.57
N 0.79 0.89 3.17
H -0.10 -1.05 -3.80
H -1.19 1.49 -0.26
C -1.37 0.18 -2.66
C 0.52 1.35 1.82
H -2.11 0.97 -2.67
H -1.10 0.17 -4.75
H -0.82 -0.27 1.47
H 1.85 -2.79 1.07
H 0.41 1.17 -0.93
H 1.17 1.65 3.74
C 0.03 0.19 0.96
H 1.39 1.81 1.32
C -1.00 -0.36 -1.32
C -0.83 -0.25 -3.80
C -0.43 0.71 -0.40
H -0.26 2.11 1.87
H 2.02 -0.49 0.30
H -0.30 -1.18 -1.43
H 1.49 0.16 3.16
C 1.11 -0.83 0.80
H 0.14 -2.46 1.71

Structure: C=C[C@@H](CN)C[C@@H](Cl)C=C

24
C8H14ClN
C -1.08 -1.42 -1.28
H -0.92 -0.96 -2.26
C -1.95 -2.42 -1.17
H 1.21 1.21 1.10
H -1.23 3.07 1.18
N 1.42 -2.61 -0.34
H -0.19 1.14 -0.96
C -0.18 2.81 1.14
Cl -0.41 0.63 2.68
C -0.54 0.64 -0.05
H 1.79 -0.74 0.46
C -0.28 -0.86 -0.15
H 2.40 -2.82 -0.50
H -2.14 -2.90 -0.22
H 1.81 3.51 1.05
C 0.75 3.76 1.09
H -2.51 -2.79 -2.03
H 0.89 -3.05 -1.08
C 1.20 -1.17 -0.36
H -1.61 0.82 0.02
C 0.14 1.36 1.12
H -0.59 -1.34 0.78
H 1.53 -0.68 -1.29
H 0.49 4.81 1.08

Structure: C=C[C@@H](CN)C[C@H](Cl)C=C

22
C6H11BO4
H 1.41 -2.22 1.64
H 0.91 1.91 -0.40
H 3.06 -1.00 -0.27
C 1.06 0.89 -0.77
H 0.03 -0.40 -2.17
O -0.46 -1.12 1.76
H 1.59 -1.84 -0.77
C -0.21 0.40 -1.48
O 2.25 -2.16 1.17
H -3.24 2.48 -0.04
C -1.10 -0.11 -0.34
O -2.70 0.71 1.50
O -2.57 1.96 -0.49
B -2.17 0.90 0.26
C 2.07 -1.31 0.06
C 1.26 -0.06 0.42
H -2.29 -0.04 1.95
C -0.15 -0.51 0.75
H -1.69 -1.00 -0.61
H 1.72 0.41 1.29
H 1.93 0.91 -1.43
H -0.69 1.20 -2.05

Structure: O=C1[C@@H](CO)CC[C@@H]1B(O)O

22
C6H11BO4
H 2.20 2.19 0.90
O 2.43 0.27 0.15
H 0.62 0.90 -1.36
H -0.75 -2.82 -2.41
C 1.80 1.18 1.04
O 0.06 -0.93 1.99
C 0.32 1.15 0.75
C -1.46 0.71 -0.82
H 1.96 0.88 2.08
H 3.26 -0.02 0.54
H -2.23 -0.86 0.54
H -0.18 1.87 1.41
H -0.13 2.45 -0.96
O -1.06 -1.98 -2.07
C -1.31 -0.56 0.03
C -0.10 1.39 -0.70
H -0.08 -2.66 0.86
H -1.72 0.49 -1.85
C -0.28 -0.21 1.07
H -2.24 1.35 -0.41
O -0.25 -2.90 -0.06
B -0.84 -1.88 -0.73

Structure: O=C1[C@@H](CO)CC[C@H]1B(O)O